## Effects of one substituent (calculated, isolated molecules, 298.15 K, from a machine-learned potential, ±0.6 kcal/mol)

### Bond dissociation enthalpy

substituent      molecule            product                      bond dissociation enthalpy (kcal/mol)
vinyl            C=CCSCC(C)=O        [CH2]C=C + CC(=O)C[S]        62.5
ethynyl          C#CCSCC(C)=O        C#C[CH2] + CC(=O)C[S]        63.0
formyl           CC(=O)CSCC=O        CC(=O)C[S] + [CH2]C=O        67.9
methylthio       CSCSCC(C)=O         [CH2]SC + CC(=O)C[S]         68.9
acetamido        CC(=O)CSCNC(C)=O    CC(=O)C[S] + [CH2]NC(C)=O    70.6
carbamoyl        CC(=O)CSCC(N)=O     CC(=O)C[S] + [CH2]C(N)=O     72.0
acetoxy          CC(=O)CSCOC(C)=O    CC(=O)C[S] + [CH2]OC(C)=O    74.9
methyl           CCSCC(C)=O          [CH2]C + CC(=O)C[S]          75.1
ethyl            CCCSCC(C)=O         [CH2]CC + CC(=O)C[S]         75.7
trifluoromethyl  CC(=O)CSCC(F)(F)F   CC(=O)C[S] + [CH2]C(F)(F)F   76.1
benzyl           CC(=O)CSCCc1ccccc1  CC(=O)C[S] + [CH2]Cc1ccccc1  76.9
hydroxymethyl    CC(=O)CSCCO         CC(=O)C[S] + [CH2]CO         77.7

substituent     molecule                     product                           bond dissociation enthalpy (kcal/mol)
fluoro          FCC(=S)OCOC(F)(F)F           FC[C]=S + [O]COC(F)(F)F           88.2
methylsulfonyl  CS(=O)(=O)CC(=S)OCOC(F)(F)F  CS(=O)(=O)C[C]=S + [O]COC(F)(F)F  90.5
H               CC(=S)OCOC(F)(F)F            C[C]=S + [O]COC(F)(F)F            91.2
isopropyl       CC(C)CC(=S)OCOC(F)(F)F       CC(C)C[C]=S + [O]COC(F)(F)F       91.7
2-hydroxyethyl  OCCCC(=S)OCOC(F)(F)F         OCCC[C]=S + [O]COC(F)(F)F         91.9
cyclopropyl     FC(F)(F)OCOC(=S)CC1CC1       [O]COC(F)(F)F + S=[C]CC1CC1       92.0

### Proton affinity

substituent    molecule                         product                              proton affinity (kcal/mol)
nitro          O=C(NCCl)c1cccc([N+](=O)[O-])c1  O=[N+]([O-])c1cccc(C(=[OH+])NCCl)c1  201.5
fluoro         O=C(NCCl)c1cccc(F)c1             [OH+]=C(NCCl)c1cccc(F)c1             206.6
chloro         O=C(NCCl)c1cccc(Cl)c1            [OH+]=C(NCCl)c1cccc(Cl)c1            206.9
bromo          O=C(NCCl)c1cccc(Br)c1            [OH+]=C(NCCl)c1cccc(Br)c1            207.1
carbamoyl      NC(=O)c1cccc(C(=O)NCCl)c1        NC(=O)c1cccc(C(=[OH+])NCCl)c1        208.9
ethynyl        C#Cc1cccc(C(=O)NCCl)c1           C#Cc1cccc(C(=[OH+])NCCl)c1           208.9
methoxy        COc1cccc(C(=O)NCCl)c1            COc1cccc(C(=[OH+])NCCl)c1            212.0
ethyl          CCc1cccc(C(=O)NCCl)c1            CCc1cccc(C(=[OH+])NCCl)c1            212.2
tert-butyl     CC(C)(C)c1cccc(C(=O)NCCl)c1      CC(C)(C)c1cccc(C(=[OH+])NCCl)c1      213.2
amino          Nc1cccc(C(=O)NCCl)c1             Nc1cccc(C(=[OH+])NCCl)c1             213.3
acetamido      CC(=O)Nc1cccc(C(=O)NCCl)c1       CC(=O)Nc1cccc(C(=[OH+])NCCl)c1       214.2
dimethylamino  CN(C)c1cccc(C(=O)NCCl)c1         CN(C)c1cccc(C(=[OH+])NCCl)c1         216.2